## Bonds broken and formed, computed (gas phase, 298.15 K, bond dissociation enthalpies in kcal/mol, from a machine-learned potential, ±0.6 kcal/mol)

O=[N+]([O-])c1ccc(C2C=N2)cc1 + S -> SC1C=N1 + O=[N+]([O-])c1ccccc1; broken C-C in O=[N+]([O-])c1ccc(C2C=N2)cc1 109.9, S-H in S 90.9; formed C-S in SC1C=N1 78.7, C-H in O=[N+]([O-])c1ccccc1 113.4; ΔH 200.8 - 192.1 = 8.7 kcal/mol